# Bonds broken and formed, computed (gas phase, 298.15 K, bond dissociation enthalpies in kJ/mol, machine-learned potential, ±1.8 kJ/mol)

[N-]=[N+]=CC(=O)O + hydrogen, [H][H] -> water, O + [N-]=[N+]=CC=O; broken O-C in [N-]=[N+]=CC(=O)O 445, H-H in hydrogen, [H][H] 435; formed O-H in water, O 496, C-H in [N-]=[N+]=CC=O 371; ΔH 880 - 867 = 13 kJ/mol

[N-]=[N+]=CCC(=O)O + hydrogen chloride, Cl -> [N-]=[N+]=CCl + acetic acid, CC(=O)O; broken C-C in [N-]=[N+]=CCC(=O)O 338, Cl-H in hydrogen chloride, Cl 431; formed C-Cl in [N-]=[N+]=CCl 307, C-H in acetic acid, CC(=O)O 413; ΔH 769 - 720 = 49 kJ/mol

[N-]=[N+]=CCN + hydrogen peroxide, OO -> [N-]=[N+]=CO + NCO; broken C-C in [N-]=[N+]=CCN 331, O-O in hydrogen peroxide, OO 210; formed C-O in [N-]=[N+]=CO 353, C-O in NCO 387; ΔH 541 - 740 = -199 kJ/mol